Calculated vibrations (gas phase, harmonic)

CN(/C=C/P(C)C)CC(F)F, C7H14F2NP

Vibrational wavenumbers, cm⁻¹: 31, 43, 59, 88, 116, 139, 200, 212, 221, 231, 248, 280, 294, 302, 340, 404, 445, 494, 542, 600, 691, 719, 784, 831, 837, 882, 886, 899, 940, 967, 983, 1085, 1112, 1117, 1153, 1160, 1210, 1250, 1312, 1314, 1327, 1348, 1366, 1402, 1420, 1445, 1463, 1466, 1467, 1476, 1478, 1481, 1492, 1524, 1663, 3013, 3022, 3024, 3060, 3087, 3094, 3108, 3109, 3121, 3127, 3128, 3134, 3142, 3147
Zero-point energy: 5.614 eV
Entropy at 298.15 K (vibrations below 60 cm^-1 counted as 60): 491.9 J/(mol K)
Rotational constants (GHz): 1.881, 0.351, 0.337

CN(/C=C\P(C)C)CC(F)F, C7H14F2NP

Vibrational wavenumbers, cm⁻¹: 24, 38, 62, 78, 95, 157, 174, 197, 209, 220, 227, 257, 282, 296, 404, 436, 465, 509, 572, 672, 704, 711, 723, 724, 831, 881, 889, 899, 939, 968, 973, 1084, 1102, 1114, 1152, 1156, 1226, 1240, 1313, 1327, 1335, 1346, 1389, 1422, 1431, 1450, 1465, 1465, 1467, 1475, 1478, 1481, 1494, 1535, 1660, 3022, 3024, 3031, 3054, 3098, 3110, 3111, 3112, 3116, 3125, 3129, 3130, 3132, 3157
Zero-point energy: 5.615 eV
Entropy at 298.15 K (vibrations below 60 cm^-1 counted as 60): 493.7 J/(mol K)
Rotational constants (GHz): 1.271, 0.572, 0.467

C#CC[C@H](F)CO, C5H7FO

Vibrational wavenumbers, cm⁻¹: 82, 99, 161, 235, 327, 332, 382, 441, 463, 571, 654, 664, 842, 904, 971, 1070, 1093, 1106, 1134, 1212, 1252, 1313, 1352, 1391, 1406, 1449, 1486, 1502, 2181, 3015, 3056, 3087, 3108, 3124, 3462, 3835
Zero-point energy: 3.023 eV
Entropy at 298.15 K (vibrations below 60 cm^-1 counted as 60): 362.7 J/(mol K)
Rotational constants (GHz): 4.468, 1.608, 1.248